Computed geometry and vibrations (isolated molecules, Å, at the energy minimum):

**CS[C@H]1CC[C@H]2S[C@H](S(=O)(=O)NC3CCCCC3)OC[C@@]2(C)CC1, C17H31NO3S3**

Frequencies (harmonic, cm-1): 6, 23, 27, 43, 62, 72, 90, 100, 117, 145, 162, 168, 196, 202, 213, 216, 224, 234, 253, 262, 271, 289, 307, 320, 337, 351, 360, 381, 385, 410, 424, 443, 447, 458, 468, 497, 518, 533, 552, 558, 577, 618, 683, 688, 726, 745, 766, 788, 793, 810, 828, 834, 860, 862, 882, 887, 895, 922, 930, 950, 956, 974, 978, 985, 988, 1007, 1014, 1029, 1043, 1056, 1059, 1069, 1078, 1096, 1104, 1118, 1130, 1140, 1141, 1166, 1174, 1182, 1189, 1197, 1207, 1232, 1242, 1252, 1272, 1272, 1291, 1298, 1300, 1309, 1333, 1337, 1344, 1353, 1356, 1361, 1361, 1366, 1370, 1378, 1387, 1392, 1396, 1399, 1399, 1406, 1409, 1413, 1421, 1460, 1475, 1482, 1486, 1490, 1491, 1492, 1492, 1493, 1499, 1499, 1504, 1508, 1510, 1511, 3013, 3015, 3017, 3020, 3022, 3023, 3027, 3029, 3033, 3036, 3037, 3043, 3044, 3046, 3050, 3054, 3064, 3067, 3077, 3080, 3085, 3091, 3093, 3097, 3101, 3103, 3124, 3128, 3142, 3145, 3556
Zero-point energy: 299.9 kcal/mol
Entropy at 298.15 K (vibrations below 60 cm^-1 counted as 60): 692.3 J/(mol K)
Rotational constants (GHz): 0.494, 0.089, 0.085

55
C17H31NO3S3
H -1.730 -2.585 3.060
H -1.817 -1.384 1.158
C 0.068 1.505 -4.265
H -0.573 -1.253 -1.414
C -1.533 2.769 -2.813
C -0.802 3.744 -5.013
H -0.420 4.586 -3.067
H 0.753 -2.501 7.512
H 2.225 -1.673 -0.165
C 0.477 -3.127 1.272
H 0.635 2.523 -6.074
C 0.684 1.120 0.329
H -1.646 3.293 -5.545
N 0.830 2.344 -2.138
C -0.955 -2.029 3.596
H 1.255 3.270 -4.612
C -0.633 -0.754 2.815
S 0.910 2.683 -0.558
H 0.379 -0.412 3.048
S -1.070 0.717 0.506
H -2.371 2.252 -3.291
C -1.221 4.050 -3.578
O -0.184 3.519 -0.193
H -2.096 4.701 -3.569
H -1.395 -1.765 4.558
H 1.134 1.293 1.313
H -0.462 -3.683 1.348
H 1.697 1.904 -2.420
H -0.710 -2.157 6.585
H 0.376 -2.743 -1.382
C 0.234 -2.955 3.839
O 2.260 3.066 -0.306
H -0.056 -3.813 6.641
C 0.380 2.780 -5.045
H 1.107 -3.705 0.592
H -0.658 0.861 -2.347
S 1.277 -2.400 5.218
C 0.198 -2.755 6.613
H -0.550 4.664 -5.540
H 1.901 -2.276 2.664
C 1.172 -3.088 2.637
C 1.524 -1.046 0.384
H 1.972 -0.791 1.349
C -0.350 -2.143 -0.831
H 1.753 -4.001 2.768
C -0.359 1.794 -2.827
O 1.397 0.151 -0.378
H -1.829 2.991 -1.791
C 0.197 -1.789 0.553
H -1.301 0.042 3.140
C -0.837 -0.919 1.304
H -1.266 -2.728 -0.732
H -0.142 -3.944 4.109
H -0.755 0.973 -4.748
H 0.926 0.827 -4.267

**CS[C@H]1CC[C@H]2S[C@@H](S(=O)(=O)NC3CCCCC3)OC[C@]2(C)CC1, C17H31NO3S3**

Frequencies (harmonic, cm-1): 21, 24, 31, 47, 57, 74, 89, 94, 112, 125, 153, 170, 174, 212, 222, 226, 231, 239, 260, 268, 291, 295, 307, 310, 328, 356, 362, 370, 384, 398, 434, 437, 445, 454, 464, 482, 495, 497, 552, 566, 579, 615, 641, 718, 742, 746, 759, 786, 803, 813, 816, 844, 863, 874, 898, 907, 912, 930, 931, 951, 954, 968, 975, 984, 992, 1001, 1006, 1018, 1036, 1053, 1072, 1077, 1092, 1104, 1110, 1115, 1125, 1132, 1167, 1173, 1180, 1183, 1185, 1217, 1219, 1235, 1240, 1268, 1268, 1279, 1292, 1294, 1299, 1305, 1322, 1333, 1346, 1354, 1355, 1357, 1361, 1370, 1379, 1381, 1387, 1389, 1390, 1392, 1399, 1405, 1408, 1417, 1421, 1455, 1474, 1485, 1488, 1489, 1489, 1490, 1492, 1494, 1495, 1497, 1499, 1503, 1509, 1514, 2988, 3002, 3008, 3009, 3014, 3018, 3020, 3023, 3024, 3026, 3029, 3034, 3038, 3041, 3043, 3044, 3069, 3071, 3074, 3078, 3080, 3081, 3085, 3091, 3100, 3104, 3106, 3129, 3138, 3145, 3568
Zero-point energy: 299.7 kcal/mol
Entropy at 298.15 K (vibrations below 60 cm^-1 counted as 60): 695.2 J/(mol K)
Rotational constants (GHz): 0.355, 0.101, 0.091

55
C17H31NO3S3
H -4.800 -1.352 -0.523
O 0.081 -1.386 1.610
H -4.591 0.435 3.202
S 3.645 0.108 -3.786
C 4.105 0.181 -2.022
H 2.015 -1.955 1.154
C -4.327 -0.542 0.035
H 2.548 0.283 0.614
H 1.426 -0.280 2.703
S -0.727 0.052 3.605
H 0.691 -2.805 0.328
C -3.925 0.974 2.522
H 3.975 -1.104 -0.301
H -0.117 -0.087 -2.085
C -0.160 -0.800 -1.262
C -4.724 1.556 1.359
C 3.688 -1.137 -1.356
H -5.918 0.875 -0.311
H 1.904 -1.278 -2.535
H 4.668 1.330 -5.521
H 4.103 1.560 -0.384
C -5.373 0.450 0.532
H -6.103 -0.079 1.151
C 1.184 -0.888 -0.543
H -5.481 2.244 1.737
C 3.586 1.448 -1.343
H -2.735 -1.786 0.821
S 0.464 1.238 1.115
H 1.813 2.490 -0.763
C 2.082 1.484 -1.090
H 1.542 1.301 -2.020
H -0.960 -0.502 -0.589
H -2.183 0.543 1.356
N -2.125 -0.601 3.124
C 4.793 1.330 -4.441
H -4.056 2.140 0.720
O -0.913 1.459 3.745
H -4.170 -1.698 1.848
O -0.231 -0.756 4.669
H -3.649 -0.034 -0.658
H 5.820 1.058 -4.203
C -2.877 -0.000 2.005
H -2.048 -1.608 3.092
H -0.409 -1.777 -1.683
C 1.672 0.473 -0.016
H 3.871 2.310 -1.948
C 0.441 -0.188 2.231
H 4.284 -1.927 -1.813
H 2.120 -2.600 -1.431
H -3.435 1.758 3.097
C 1.045 -1.828 0.656
H 4.578 2.328 -4.065
C -3.514 -1.116 1.191
C 2.211 -1.513 -1.514
H 5.197 0.218 -2.012

**C/C(O)=C/CC(=O)O, C5H8O3**

Frequencies (harmonic, cm-1): 52, 104, 151, 192, 225, 297, 388, 431, 552, 570, 604, 652, 680, 750, 789, 832, 915, 989, 1015, 1067, 1091, 1169, 1219, 1258, 1315, 1366, 1402, 1422, 1454, 1482, 1487, 1497, 1725, 1782, 3049, 3051, 3116, 3146, 3150, 3215, 3621, 3758
Zero-point energy: 81.5 kcal/mol
Entropy at 298.15 K (vibrations below 60 cm^-1 counted as 60): 376.9 J/(mol K)
Rotational constants (GHz): 4.301, 1.232, 1.076

16
C5H8O3
H -0.899 1.957 -2.180
H -0.926 -0.225 3.510
O -0.089 -0.318 3.036
H -1.399 -0.900 -0.383
H 1.628 0.897 -0.110
C -0.390 -0.764 1.811
O -1.529 -1.000 1.471
C -0.021 1.314 -2.204
O -1.181 -0.499 -1.240
C -0.095 0.303 -1.111
H 0.875 1.921 -2.113
H -0.011 0.808 -3.169
H 0.709 -1.884 0.424
C 0.799 -0.908 0.904
H 1.712 -0.890 1.491
C 0.817 0.187 -0.136